Conformers, computed (isolated molecules, atoms numbered as in the SMILES, hydrogens last, ±0.1 kcal/mol)

CO/C(O)=C\C(=O)CCO:

{"conformer": "1", "shape": "C1-O2-C3-O4 -2°; O2-C3-O4-H14 179°; C3-C5-C6-O7 -179°; C5-C6-C8-C9 177°; C6-C8-C9-O10 63°; hydrogen bond O10-H···O7 2.09 Å", "energy_above_the_lowest_kcal_per_mol": 0.00}
{"conformer": "2", "shape": "C1-O2-C3-O4 150°; O2-C3-O4-H14 -10°; C3-C5-C6-O7 -7°; C5-C6-C8-C9 -178°; C6-C8-C9-O10 -63°; hydrogen bond O10-H···O7 2.11 Å", "energy_above_the_lowest_kcal_per_mol": 0.12}
{"conformer": "3", "shape": "C1-O2-C3-O4 -5°; O2-C3-O4-H14 179°; C3-C5-C6-O7 170°; C5-C6-C8-C9 108°; C6-C8-C9-O10 65°; hydrogen bond O10-H···O7 2.04 Å", "energy_above_the_lowest_kcal_per_mol": 2.32}
{"conformer": "4", "shape": "C1-O2-C3-O4 -64°; O2-C3-O4-H14 -24°; C3-C5-C6-O7 178°; C5-C6-C8-C9 -175°; C6-C8-C9-O10 -64°; hydrogen bond O10-H···O7 2.11 Å", "energy_above_the_lowest_kcal_per_mol": 3.80}
{"conformer": "5", "shape": "C1-O2-C3-O4 -4°; O2-C3-O4-H14 179°; C3-C5-C6-O7 178°; C5-C6-C8-C9 82°; C6-C8-C9-O10 -178°", "energy_above_the_lowest_kcal_per_mol": 3.85}

CO/C(O)=C\C(=O)Cc1ccc([N+](=O)[O-])cc1:

{"conformer": "1", "shape": "C1-O2-C3-O4 -20°; O2-C3-O4-H21 177°; C3-C5-C6-O7 -179°; C5-C6-C8-C9 -75°; C6-C8-C9-C10 -47°", "energy_above_the_lowest_kcal_per_mol": 0.00}
{"conformer": "2", "shape": "C1-O2-C3-O4 -20°; O2-C3-O4-H21 177°; C3-C5-C6-O7 -179°; C5-C6-C8-C9 -73°; C6-C8-C9-C10 -41°", "energy_above_the_lowest_kcal_per_mol": 0.00}
{"conformer": "3", "shape": "C1-O2-C3-O4 -18°; O2-C3-O4-H21 178°; C3-C5-C6-O7 -177°; C5-C6-C8-C9 -79°; C6-C8-C9-C10 135°", "energy_above_the_lowest_kcal_per_mol": 0.02}

COCC(=O)/C=C(/N)O:

{"conformer": "1", "shape": "C1-O2-C3-C4 180°; O2-C3-C4-O5 -180°; C3-C4-C6-C7 -180°; C6-C7-N8-H16 172°; C6-C7-O9-H18 0°; hydrogen bond O9-H···O5 1.50 Å", "energy_above_the_lowest_kcal_per_mol": 0.00}
{"conformer": "2", "shape": "C1-O2-C3-C4 -79°; O2-C3-C4-O5 165°; C3-C4-C6-C7 -178°; C6-C7-N8-H16 -170°; C6-C7-O9-H18 0°; hydrogen bond O9-H···O5 1.51 Å", "energy_above_the_lowest_kcal_per_mol": 0.11}
{"conformer": "3", "shape": "C1-O2-C3-C4 74°; O2-C3-C4-O5 1°; C3-C4-C6-C7 -179°; C6-C7-N8-H16 168°; C6-C7-O9-H18 1°; hydrogen bond O9-H···O5 1.55 Å", "energy_above_the_lowest_kcal_per_mol": 2.24}
{"conformer": "4", "shape": "C1-O2-C3-C4 179°; O2-C3-C4-O5 -6°; C3-C4-C6-C7 179°; C6-C7-N8-H16 -166°; C6-C7-O9-H18 0°; hydrogen bond O9-H···O5 1.55 Å", "energy_above_the_lowest_kcal_per_mol": 3.96}

COCC(=O)/C=C(\N)O:

{"conformer": "1", "shape": "C1-O2-C3-C4 180°; O2-C3-C4-O5 -179°; C3-C4-C6-C7 180°; C6-C7-N8-H16 1°; C6-C7-O9-H18 0°; hydrogen bond N8-H···O5 1.85 Å", "energy_above_the_lowest_kcal_per_mol": 0.00}
{"conformer": "2", "shape": "C1-O2-C3-C4 -77°; O2-C3-C4-O5 161°; C3-C4-C6-C7 -178°; C6-C7-N8-H16 -179°; C6-C7-O9-H18 0°; hydrogen bond N8-H···O5 1.85 Å", "energy_above_the_lowest_kcal_per_mol": 0.11}
{"conformer": "3", "shape": "C1-O2-C3-C4 -75°; O2-C3-C4-O5 2°; C3-C4-C6-C7 179°; C6-C7-N8-H16 -177°; C6-C7-O9-H18 0°; hydrogen bond N8-H···O5 1.87 Å", "energy_above_the_lowest_kcal_per_mol": 2.08}
{"conformer": "4", "shape": "C1-O2-C3-C4 179°; O2-C3-C4-O5 179°; C3-C4-C6-C7 177°; C6-C7-N8-H16 -149°; C6-C7-O9-H18 -162°; hydrogen bond N8-H···O5 1.83 Å", "energy_above_the_lowest_kcal_per_mol": 3.70}